Effects of one substituent (calculated, gas phase, 298.15 K, from a machine-learned potential, ±2 kJ/mol)

Bond dissociation enthalpy:

| substituent | molecule | product | bond dissociation enthalpy (kJ/mol) |
| --- | --- | --- | --- |
| mercapto | CC(=O)C(N)C(=O)OCS | CC(=O)[C](N)C(=O)OCS + [H] | 300.2 |
| cyano | CC(=O)C(N)C(=O)OCC#N | CC(=O)[C](N)C(=O)OCC#N + [H] | 294.3 |
| methylthio | CSCOC(=O)C(N)C(C)=O | CSCOC(=O)[C](N)C(C)=O + [H] | 294.2 |
| isopropyl | CC(=O)C(N)C(=O)OCC(C)C | CC(=O)[C](N)C(=O)OCC(C)C + [H] | 296.5 |
| benzyl | CC(=O)C(N)C(=O)OCCc1ccccc1 | CC(=O)[C](N)C(=O)OCCc1ccccc1 + [H] | 299.2 |
| phenyl | CC(=O)C(N)C(=O)OCc1ccccc1 | CC(=O)[C](N)C(=O)OCc1ccccc1 + [H] | 296.3 |
| amino | CC(=O)C(N)C(=O)OCN | CC(=O)[C](N)C(=O)OCN + [H] | 297.7 |
| acetoxy | CC(=O)OCOC(=O)C(N)C(C)=O | CC(=O)OCOC(=O)[C](N)C(C)=O + [H] | 298.4 |
| nitro | CC(=O)C(N)C(=O)OC[N+](=O)[O-] | CC(=O)[C](N)C(=O)OC[N+](=O)[O-] + [H] | 294.5 |
| vinyl | C=CCOC(=O)C(N)C(C)=O | C=CCOC(=O)[C](N)C(C)=O + [H] | 296.7 |
| carboxy | CC(=O)C(N)C(=O)OCC(=O)O | CC(=O)[C](N)C(=O)OCC(=O)O + [H] | 299.7 |
| trifluoromethyl | CC(=O)C(N)C(=O)OCC(F)(F)F | CC(=O)[C](N)C(=O)OCC(F)(F)F + [H] | 292.3 |
| acetamido | CC(=O)NCOC(=O)C(N)C(C)=O | CC(=O)NCOC(=O)[C](N)C(C)=O + [H] | 297.1 |
| dimethylamino | CC(=O)C(N)C(=O)OCN(C)C | CC(=O)[C](N)C(=O)OCN(C)C + [H] | 295.0 |
| methoxy | COCOC(=O)C(N)C(C)=O | COCOC(=O)[C](N)C(C)=O + [H] | 295.9 |
| chloro | CC(=O)C(N)C(=O)OCCl | CC(=O)[C](N)C(=O)OCCl + [H] | 296.2 |
| hydroxy | CC(=O)C(N)C(=O)OCO | CC(=O)[C](N)C(=O)OCO + [H] | 295.2 |
| methylsulfonyl | CC(=O)C(N)C(=O)OCS(C)(=O)=O | CC(=O)[C](N)C(=O)OCS(C)(=O)=O + [H] | 295.2 |
| ethyl | CCCOC(=O)C(N)C(C)=O | CCCOC(=O)[C](N)C(C)=O + [H] | 296.6 |
| tert-butyl | CC(=O)C(N)C(=O)OCC(C)(C)C | CC(=O)[C](N)C(=O)OCC(C)(C)C + [H] | 297.0 |

Deprotonation enthalpy:

| substituent | molecule | product | deprotonation enthalpy (kJ/mol) |
| --- | --- | --- | --- |
| carbamoyl | CC(C)CCCCC(N)=O | CC(C)CCC[CH-]C(N)=O | 1560.6 |
| carboxy | CC(C)CCCCC(=O)O | CC(C)CCC[CH-]C(=O)O | 1538.2 |
| methoxycarbonyl | COC(=O)CCCCC(C)C | COC(=O)[CH-]CCCC(C)C | 1549.0 |
| acetyl | CC(=O)CCCCC(C)C | CC(=O)[CH-]CCCC(C)C | 1529.3 |
| cyano | CC(C)CCCCC#N | CC(C)CCC[CH-]C#N | 1559.5 |
| methylsulfonyl | CC(C)CCCCS(C)(=O)=O | CC(C)CCC[CH-]S(C)(=O)=O | 1537.0 |
| nitro | CC(C)CCCC[N+](=O)[O-] | CC(C)CCC[CH-][N+](=O)[O-] | 1486.9 |
| formyl | CC(C)CCCCC=O | CC(C)CCC[CH-]C=O | 1514.6 |

| substituent | molecule | product | deprotonation enthalpy (kJ/mol) |
| --- | --- | --- | --- |
| cyclopropyl | S=C(NBr)NC1CC1 | S=C([N-]C1CC1)NBr | 1404.9 |
| H | NC(=S)NBr | [NH-]C(=S)NBr | 1414.0 |
| methylsulfinyl | CS(=O)NC(=S)NBr | CS(=O)[N-]C(=S)NBr | 1342.9 |
| ethyl | CCNC(=S)NBr | CC[N-]C(=S)NBr | 1415.6 |
| chloromethyl | S=C(NBr)NCCl | S=C([N-]CCl)NBr | 1374.2 |
| 2-oxopropyl | CC(=O)CNC(=S)NBr | CC(=O)C[N-]C(=S)NBr | 1389.6 |